Conformers, computed (gas phase, atoms numbered as in the SMILES, hydrogens last, from a machine-learned potential, ±0.004 eV)

C[C@@H](C(N)=O)[C@@]1(F)C[C@]2(Cl)CSCO[C@H]21:

conformer: shape, relative energy (eV)
1: C1-C2-C3-N4 -172°; C2-C3-N4-H20 -8°; C1-C2-C6-F7 -76°; C8 on C9 equatorial; Cl10 on C9 axial; C6 on C15 equatorial; hydrogen bond N4-H···O14 1.98 Å, 0.000
2: C1-C2-C3-N4 -171°; C2-C3-N4-H20 -175°; C1-C2-C6-F7 -77°; hydrogen bond N4-H···O14 1.96 Å, 0.049
3: C1-C2-C3-N4 85°; C2-C3-N4-H20 179°; C1-C2-C6-F7 -55°; C8 on C9 equatorial; Cl10 on C9 axial; C6 on C15 equatorial, 0.083
4: C1-C2-C3-N4 84°; C2-C3-N4-H20 177°; C1-C2-C6-F7 -55°, 0.116
5: C1-C2-C3-N4 -137°; C2-C3-N4-H20 -170°; C1-C2-C6-F7 168°; C8 on C9 equatorial; Cl10 on C9 axial; C6 on C15 equatorial, 0.214

C[C@@H](C(N)=O)[C@]1(F)C[C@@]2(Cl)CSCO[C@@H]21:

1: C1-C2-C3-N4 52°; C2-C3-N4-H20 16°; C1-C2-C6-F7 -56°; C8 on C9 equatorial; Cl10 on C9 axial; C6 on C15 equatorial, 0.000
2: C1-C2-C3-N4 -140°; C2-C3-N4-H20 -1°; C1-C2-C6-F7 -44°; C8 on C9 equatorial; Cl10 on C9 axial; C6 on C15 equatorial, 0.024
3: C1-C2-C3-N4 50°; C2-C3-N4-H20 172°; C1-C2-C6-F7 -55°, 0.041
4: C1-C2-C3-N4 -139°; C2-C3-N4-H20 180°; C1-C2-C6-F7 -44°, 0.094
5: C1-C2-C3-N4 -62°; C2-C3-N4-H20 6°; C1-C2-C6-F7 -51°, 0.098

C[C@@H](C(N)=O)[C@@H]1CCCCN1:

1: C1-C2-C3-N4 -180°; C2-C3-N4-H16 -172°; C1-C2-C6-C7 -75°; C2 on C6 equatorial; hydrogen bond N4-H···N11 2.07 Å, 0.000
2: C1-C2-C3-N4 92°; C2-C3-N4-H16 -176°; C1-C2-C6-C7 74°; C2 on C6 equatorial; hydrogen bond N4-H···N11 2.05 Å, 0.045
3: C1-C2-C3-N4 -112°; C2-C3-N4-H16 180°; C1-C2-C6-C7 72°; C2 on C6 equatorial; hydrogen bond N11-H···O5 2.16 Å, 0.093
4: C1-C2-C3-N4 -116°; C2-C3-N4-H16 -179°; C1-C2-C6-C7 -180°; C2 on C6 equatorial, 0.109
5: C1-C2-C3-N4 -144°; C2-C3-N4-H16 -174°; C1-C2-C6-C7 -58°; C2 on C6 equatorial, 0.115

C[C@@H](C(N)=O)c1ccc2ncnnc2c1:

1: C1-C2-C3-N4 -147°; C2-C3-N4-H20 -171°; C1-C2-C6-C7 -65°, 0.000
2: C1-C2-C3-N4 94°; C2-C3-N4-H20 6°; C1-C2-C6-C7 168°, 0.044
3: C1-C2-C3-N4 -146°; C2-C3-N4-H20 -9°; C1-C2-C6-C7 102°, 0.058

C[C@@H](C(N)=O)c1nc2cnnc(C[C@H]3C[C@@H]4[C@@H](N3)N[C@H]4F)c2o1:

1: C1-C2-C3-N4 99°; C2-C3-N4-H28 11°; C1-C2-C6-N7 -95°; N11-C12-C13-C14 86°; C12-C13-C14-C15 -74°; hydrogen bond N4-H···N7 2.04 Å, 0.000
2: C1-C2-C3-N4 95°; C2-C3-N4-H28 -180°; C1-C2-C6-N7 -88°; N11-C12-C13-C14 92°; C12-C13-C14-C15 179°; hydrogen bond N4-H···N7 2.05 Å, 0.031
3: C1-C2-C3-N4 176°; C2-C3-N4-H28 -179°; C1-C2-C6-N7 155°; N11-C12-C13-C14 92°; C12-C13-C14-C15 179°, 0.043
4: C1-C2-C3-N4 177°; C2-C3-N4-H28 -178°; C1-C2-C6-N7 162°; N11-C12-C13-C14 90°; C12-C13-C14-C15 179°; hydrogen bond N4-H···N7 2.27 Å, 0.046
5: C1-C2-C3-N4 176°; C2-C3-N4-H28 -180°; C1-C2-C6-N7 167°; N11-C12-C13-C14 92°; C12-C13-C14-C15 -62°; hydrogen bond N4-H···N7 2.23 Å, 0.084

C[C@@H]([C@H](N)n1ncnn1)C(C)(C)C:

1: C1-C2-C3-N4 60°; C2-C3-N4-H19 178°; C2-C3-N5-N6 -74°; C1-C2-C10-C11 74°, 0.000
2: C1-C2-C3-N4 59°; C2-C3-N4-H19 177°; C2-C3-N5-N6 93°; C1-C2-C10-C11 -47°, 0.011
3: C1-C2-C3-N4 -55°; C2-C3-N4-H19 177°; C2-C3-N5-N6 66°; C1-C2-C10-C11 45°, 0.040
4: C1-C2-C3-N4 -153°; C2-C3-N4-H19 170°; C2-C3-N5-N6 101°; C1-C2-C10-C11 70°, 0.125
5: C1-C2-C3-N4 40°; C2-C3-N4-H19 -64°; C2-C3-N5-N6 -85°; C1-C2-C10-C11 164°, 0.160